Bond dissociation enthalpy by substituent, calculated (isolated molecules, 298.15 K, from a machine-learned potential, ±3 kJ/mol)

substituent      molecule                            product                                   bond dissociation enthalpy (kJ/mol)
fluoro           CC(C)c1cccc(C(=O)NCF)c1             CC(C)c1cccc([C]=O)c1 + [NH]CF             396.6
chloro           CC(C)c1cccc(C(=O)NCCl)c1            CC(C)c1cccc([C]=O)c1 + [NH]CCl            399.2
nitro            CC(C)c1cccc(C(=O)NC[N+](=O)[O-])c1  CC(C)c1cccc([C]=O)c1 + [NH]C[N+](=O)[O-]  400.6
carbamoyl        CC(C)c1cccc(C(=O)NCC(N)=O)c1        CC(C)c1cccc([C]=O)c1 + [NH]CC(N)=O        401.3
H                CNC(=O)c1cccc(C(C)C)c1              C[NH] + CC(C)c1cccc([C]=O)c1              401.5
cyclopropyl      CC(C)c1cccc(C(=O)NCC2CC2)c1         CC(C)c1cccc([C]=O)c1 + [NH]CC1CC1         401.8
cyano            CC(C)c1cccc(C(=O)NCC#N)c1           CC(C)c1cccc([C]=O)c1 + N#CC[NH]           401.9
methyl           CCNC(=O)c1cccc(C(C)C)c1             CC[NH] + CC(C)c1cccc([C]=O)c1             402.0
ethyl            CCCNC(=O)c1cccc(C(C)C)c1            CCC[NH] + CC(C)c1cccc([C]=O)c1            402.1
bromo            CC(C)c1cccc(C(=O)NCBr)c1            CC(C)c1cccc([C]=O)c1 + [NH]CBr            402.3
ethynyl          C#CCNC(=O)c1cccc(C(C)C)c1           C#CC[NH] + CC(C)c1cccc([C]=O)c1           402.5
tert-butyl       CC(C)c1cccc(C(=O)NCC(C)(C)C)c1      CC(C)c1cccc([C]=O)c1 + CC(C)(C)C[NH]      402.5
isopropyl        CC(C)CNC(=O)c1cccc(C(C)C)c1         CC(C)C[NH] + CC(C)c1cccc([C]=O)c1         402.9
mercapto         CC(C)c1cccc(C(=O)NCS)c1             CC(C)c1cccc([C]=O)c1 + [NH]CS             403.2
methylthio       CSCNC(=O)c1cccc(C(C)C)c1            CSC[NH] + CC(C)c1cccc([C]=O)c1            403.4
vinyl            C=CCNC(=O)c1cccc(C(C)C)c1           C=CC[NH] + CC(C)c1cccc([C]=O)c1           403.4
amino            CC(C)c1cccc(C(=O)NCN)c1             CC(C)c1cccc([C]=O)c1 + [NH]CN             403.7
hydroxymethyl    CC(C)c1cccc(C(=O)NCCO)c1            CC(C)c1cccc([C]=O)c1 + [NH]CCO            403.9
dimethylamino    CC(C)c1cccc(C(=O)NCN(C)C)c1         CC(C)c1cccc([C]=O)c1 + CN(C)C[NH]         403.9
methoxy          COCNC(=O)c1cccc(C(C)C)c1            COC[NH] + CC(C)c1cccc([C]=O)c1            404.3
carboxy          CC(C)c1cccc(C(=O)NCC(=O)O)c1        CC(C)c1cccc([C]=O)c1 + [NH]CC(=O)O        404.3
aminomethyl      CC(C)c1cccc(C(=O)NCCN)c1            CC(C)c1cccc([C]=O)c1 + [NH]CCN            405.1
methoxycarbonyl  COC(=O)CNC(=O)c1cccc(C(C)C)c1       COC(=O)C[NH] + CC(C)c1cccc([C]=O)c1       405.1
trifluoromethyl  CC(C)c1cccc(C(=O)NCC(F)(F)F)c1      CC(C)c1cccc([C]=O)c1 + [NH]CC(F)(F)F      405.1
formyl           CC(C)c1cccc(C(=O)NCC=O)c1           CC(C)c1cccc([C]=O)c1 + [NH]CC=O           407.1
acetyl           CC(=O)CNC(=O)c1cccc(C(C)C)c1        CC(=O)C[NH] + CC(C)c1cccc([C]=O)c1        408.0
hydroxy          CC(C)c1cccc(C(=O)NCO)c1             CC(C)c1cccc([C]=O)c1 + [NH]CO             408.3
methylsulfonyl   CC(C)c1cccc(C(=O)NCS(C)(=O)=O)c1    CC(C)c1cccc([C]=O)c1 + CS(=O)(=O)C[NH]    409.8
acetoxy          CC(=O)OCNC(=O)c1cccc(C(C)C)c1       CC(=O)OC[NH] + CC(C)c1cccc([C]=O)c1       411.9
acetamido        CC(=O)NCNC(=O)c1cccc(C(C)C)c1       CC(=O)NC[NH] + CC(C)c1cccc([C]=O)c1       414.2